**Conformers of CC(C)c1cc(/N=C\c2cnncn2)on1, computed (gas phase, atoms numbered as in the SMILES, hydrogens last, ±0.1 kcal/mol)**

conformer  shape                                                   ΔE (kcal/mol)
1          C1-C2-C4-C5 -61°; C5-C6-N7-C8 -141°; N7-C8-C9-C10 29°   0.00
2          C1-C2-C4-C5 -173°; C5-C6-N7-C8 -137°; N7-C8-C9-C10 27°  0.36
3          C1-C2-C4-C5 61°; C5-C6-N7-C8 -76°; N7-C8-C9-C10 -32°    0.61
4          C1-C2-C4-C5 57°; C5-C6-N7-C8 140°; N7-C8-C9-C10 151°    1.35